## Calculated electron affinities of radicals (isolated molecules, 298.15 K, from a machine-learned potential, ±2 kJ/mol)

radical                    anion                       electron affinity (kJ/mol)
CC12CCCC1OC[N]2            CC12CCCC1OC[N-]2            110
CP(C)[CH]C(=O)C=[N+]=[N-]  CP(C)[CH-]C(=O)C=[N+]=[N-]  211